A distorted molecule, calculated positions (Å) and forces (meV/Å, ±9). Atoms in the order of the SMILES, hydrogens last

COCC(=N)c1ccc(F)cc1

Energy above the relaxed shape: 4209 meV

22
positions, forces
C 1.858 -0.779 2.933 1818 -5190 3823
O 0.547 -1.233 2.786 358 -205 -2281
C 0.351 -1.281 1.425 -8359 -556 -1623
C -0.310 0.047 0.880 1390 3706 6119
N -0.442 1.104 1.752 121 -4261 -3
C -0.500 0.391 -0.455 428 -4031 -6218
C -0.642 1.638 -1.021 -1600 2942 1266
C -0.918 1.939 -2.363 760 -5825 3154
C -1.033 0.808 -3.173 -966 11722 -5058
F -1.181 1.192 -4.553 -236 -1421 1963
C -0.699 -0.312 -2.813 1240 -13880 834
C -0.468 -0.714 -1.492 -383 4465 2799
H 2.044 0.180 2.642 245 2710 -426
H 2.614 -1.491 2.427 -1183 1058 417
H 1.942 -1.080 4.047 911 1585 -1456
H 1.032 -1.531 0.680 2279 -847 -281
H -0.646 -2.076 1.207 2851 1680 707
H -0.279 0.660 2.742 -198 1115 -2097
H -0.813 2.439 -0.265 700 -354 -780
H -1.135 2.840 -2.663 -937 4610 -1588
H -0.839 -1.232 -3.558 611 2222 1307
H -0.384 -1.673 -1.061 152 -1246 -577

Bond to hydrogen, length, relaxed length, force on H away from its neighbour:
C1–H13 1.019 1.093 2716
C1–H14 1.155 1.093 -1609
C1–H15 1.157 1.086 -1748
C3–H16 1.040 1.096 1897
C3–H17 1.294 1.091 -3349
N5–H18 1.097 1.020 -2373
C7–H19 1.115 1.079 -891
C8–H20 0.974 1.079 4962
C11–H21 1.192 1.080 -2603
C12–H22 1.055 1.081 909